## Conformers, calculated (gas phase, atoms numbered as in the SMILES, hydrogens last, machine-learned potential, ±0.1 kcal/mol)

### CCN1CCO[C@@H](Br)C1

conformer: shape | relative energy (kcal/mol)
- 1: C1-C2-N3-C4 -67°; C2 on N3 equatorial; Br8 on C7 axial | 0.00
- 2: C1-C2-N3-C4 64°; C2 on N3 equatorial; Br8 on C7 axial | 1.22
- 3: C1-C2-N3-C4 67°; C2 on N3 equatorial; Br8 on C7 equatorial | 2.32
- 4: C1-C2-N3-C4 171°; C2 on N3 equatorial; Br8 on C7 equatorial | 2.34
- 5: C1-C2-N3-C4 -64°; C2 on N3 equatorial; Br8 on C7 equatorial | 3.37

### CCN1CCO[C@@H](C(=O)O)C1

- 1: C1-C2-N3-C4 171°; O6-C7-C8-O9 176°; C7-C8-O10-H22 1°; C2 on N3 equatorial; C8 on C7 equatorial; hydrogen bond O10-H···O6 1.90 Å | 0.00
- 2: C1-C2-N3-C4 67°; O6-C7-C8-O9 177°; C7-C8-O10-H22 1°; C2 on N3 equatorial; C8 on C7 equatorial; hydrogen bond O10-H···O6 1.90 Å | 0.06
- 3: C1-C2-N3-C4 -64°; O6-C7-C8-O9 176°; C7-C8-O10-H22 1°; C2 on N3 equatorial; C8 on C7 equatorial; hydrogen bond O10-H···O6 1.90 Å | 1.18
- 4: C1-C2-N3-C4 171°; O6-C7-C8-O9 9°; C7-C8-O10-H22 -179°; C2 on N3 equatorial; C8 on C7 equatorial | 2.57
- 5: C1-C2-N3-C4 68°; O6-C7-C8-O9 8°; C7-C8-O10-H22 -179°; C2 on N3 equatorial; C8 on C7 equatorial | 2.57

### CCN1CCO[C@@H](C(=O)OC)C1

- 1: C1-C2-N3-C4 -68°; O6-C7-C8-O9 -1°; C7-C8-O10-C11 178°; C2 on N3 equatorial; C8 on C7 axial | 0.00
- 2: C1-C2-N3-C4 67°; O6-C7-C8-O9 -175°; C7-C8-O10-C11 179°; C2 on N3 equatorial; C8 on C7 equatorial | 0.92